Conformers of N#CCNc1nnns1 (calculated, isolated molecules, atoms numbered as in the SMILES, hydrogens last, from a machine-learned potential, ±0.4 kJ/mol)

{"conformer": "1", "shape": "C2-C3-N4-C5 77°; C3-N4-C5-N6 15°", "delta_e_kj_per_mol": 0.0}
{"conformer": "2", "shape": "C2-C3-N4-C5 180°; C3-N4-C5-N6 -10°", "delta_e_kj_per_mol": 0.6}
{"conformer": "3", "shape": "C2-C3-N4-C5 68°; C3-N4-C5-N6 -165°", "delta_e_kj_per_mol": 3.5}
{"conformer": "4", "shape": "C2-C3-N4-C5 176°; C3-N4-C5-N6 164°", "delta_e_kj_per_mol": 7.4}